Reaction enthalpies from bond strengths (computed, isolated molecules, 298.15 K, bond dissociation enthalpies in kcal/mol, ±0.5 kcal/mol)

CS(=O)(=O)C(Cl)CBr + hydrogen sulfide, S -> CS(=O)(=O)C(Cl)CS + hydrogen bromide, Br
Broken: C-Br in CS(=O)(=O)C(Cl)CBr 68.6, S-H in hydrogen sulfide, S 90.9
Formed: C-S in CS(=O)(=O)C(Cl)CS 74.7, Br-H in hydrogen bromide, Br 87.2
ΔH = 159.5 - 161.9 = -2.4 kcal/mol

CS(=O)(=O)C(Cl)CC1CCC1 + hydrogen fluoride, F -> fluoromethylcyclobutane, FCC1CCC1 + CS(=O)(=O)CCl
Broken: C-C in CS(=O)(=O)C(Cl)CC1CCC1 89.7, F-H in hydrogen fluoride, F 136.3
Formed: C-F in fluoromethylcyclobutane, FCC1CCC1 112.2, C-H in CS(=O)(=O)CCl 98.0
ΔH = 226.0 - 210.2 = 15.8 kcal/mol